Reaction energies, computed (isolated molecules, 298.15 K, ±0.019 to 0.04 eV)

{"reaction": "C#CC(C)C=C ⇌ C#CC(=C)C=C + hydrogen ([H][H])", "type": "reverse of the hydrogenation of the C=C bond", "delta_h_ev": 1.026, "delta_g_ev": 0.659}
{"reaction": "vinylacetylene (C#CC=C) + propene (C=CC) ⇌ C#CC(=C)C=C + methane (C)", "type": "reverse of the exchange of groups with methane", "delta_h_ev": -0.360, "delta_g_ev": -0.266}
{"reaction": "C#CC(Br)(C=C)CBr ⇌ C#CC(=C)C=C + bromine (BrBr)", "type": "reverse of the addition of bromine to the C=C bond", "delta_h_ev": 0.833, "delta_g_ev": 0.356}
{"reaction": "C#CC(=C)CC ⇌ C#CC(=C)C=C + hydrogen ([H][H])", "type": "reverse of the hydrogenation of the C=C bond", "delta_h_ev": 1.188, "delta_g_ev": 0.831}
{"reaction": "isopropenylacetylene (C#CC(=C)C) + ethylene (C=C) ⇌ C#CC(=C)C=C + methane (C)", "type": "reverse of the exchange of groups with methane", "delta_h_ev": -0.333, "delta_g_ev": -0.281}
{"reaction": "C#CC(=C)CCO ⇌ C#CC(=C)C=C + water (O)", "type": "reverse of the addition of water to the C=C bond", "delta_h_ev": 0.283, "delta_g_ev": -0.185}
{"reaction": "C#CC(C)(O)C=C ⇌ C#CC(=C)C=C + water (O)", "type": "reverse of the addition of water to the C=C bond", "delta_h_ev": 0.225, "delta_g_ev": -0.255}
{"reaction": "C#CC1(C=C)CC=CCC1 ⇌ C#CC(=C)C=C + 1,3-butadiene (C=CC=C)", "type": "reverse of the Diels-Alder reaction with 1,3-butadiene", "delta_h_ev": 1.464, "delta_g_ev": 0.827}
{"reaction": "propyne (C#CC) + C=CC=CC(=C)C ⇌ C#CC(=C)C=CC(=C)C + methane (C)", "type": "reverse of the exchange of groups with methane", "delta_h_ev": -0.228, "delta_g_ev": -0.169}
{"reaction": "C#CC(C)(Br)C=CC(=C)C ⇌ C#CC(=C)C=CC(=C)C + hydrogen bromide (Br)", "type": "reverse of the addition of hydrogen bromide to the C=C bond", "delta_h_ev": 0.438, "delta_g_ev": -0.028}
{"reaction": "C#CC1=CC(C(=C)C)CCC1 ⇌ C#CC(=C)C=CC(=C)C + ethylene (C=C)", "type": "reverse of the Diels-Alder reaction with ethylene", "delta_h_ev": 1.562, "delta_g_ev": 0.967}
{"reaction": "isopropenylacetylene (C#CC(=C)C) + isoprene (C=CC(=C)C) ⇌ C#CC(=C)C=CC(=C)C + methane (C)", "type": "reverse of the exchange of groups with methane", "delta_h_ev": -0.366, "delta_g_ev": -0.272}
{"reaction": "C#CC(C=CC(=C)C)CO ⇌ C#CC(=C)C=CC(=C)C + water (O)", "type": "reverse of the addition of water to the C=C bond", "delta_h_ev": 0.097, "delta_g_ev": -0.381}
{"reaction": "C#CC(=C)C=CC1(C)CC=CCC1 ⇌ C#CC(=C)C=CC(=C)C + 1,3-butadiene (C=CC=C)", "type": "reverse of the Diels-Alder reaction with 1,3-butadiene", "delta_h_ev": 1.471, "delta_g_ev": 0.812}
{"reaction": "C#CC(=C)C=CC(C)(C)Cl ⇌ C#CC(=C)C=CC(=C)C + hydrogen chloride (Cl)", "type": "reverse of the addition of hydrogen chloride to the C=C bond", "delta_h_ev": 0.526, "delta_g_ev": 0.049}
{"reaction": "C#CC(C)C=CC(=C)C ⇌ C#CC(=C)C=CC(=C)C + hydrogen ([H][H])", "type": "reverse of the hydrogenation of the C=C bond", "delta_h_ev": 0.993, "delta_g_ev": 0.624}
{"reaction": "C#CC(=C)C(Br)C(Br)Cc1ccccc1 ⇌ C#CC(=C)C=CCc1ccccc1 + bromine (BrBr)", "type": "reverse of the addition of bromine to the C=C bond", "delta_h_ev": 1.088, "delta_g_ev": 0.557}
{"reaction": "C#CC1=CC(Cc2ccccc2)CCC1 ⇌ C#CC(=C)C=CCc1ccccc1 + ethylene (C=C)", "type": "reverse of the Diels-Alder reaction with ethylene", "delta_h_ev": 1.779, "delta_g_ev": 1.177}
{"reaction": "C#CC(=C)C=CCc1cccc(Cl)c1 + hydrogen chloride (Cl) ⇌ C#CC(=C)C=CCc1ccccc1 + chlorine (ClCl)", "type": "reverse of the chlorination of the aromatic ring", "delta_h_ev": 1.282, "delta_g_ev": 1.248}
{"reaction": "C#CC(=C)CC(O)Cc1ccccc1 ⇌ C#CC(=C)C=CCc1ccccc1 + water (O)", "type": "reverse of the addition of water to the C=C bond", "delta_h_ev": 0.369, "delta_g_ev": -0.126}
{"reaction": "C=CC(=C)C=CCc1ccccc1 ⇌ C#CC(=C)C=CCc1ccccc1 + hydrogen ([H][H])", "type": "reverse of the hydrogenation of the C#C bond to C=C", "delta_h_ev": 1.714, "delta_g_ev": 1.323}
{"reaction": "C#CC(=C)C=CCc1ccc([N+](=O)[O-])cc1 + water (O) ⇌ C#CC(=C)C=CCc1ccccc1 + nitric acid (O[N+](=O)[O-])", "type": "reverse of the nitration of the aromatic ring with nitric acid", "delta_h_ev": 1.336, "delta_g_ev": 1.263}
{"reaction": "C#CC(=C)C(O)CCc1ccccc1 ⇌ C#CC(=C)C=CCc1ccccc1 + water (O)", "type": "reverse of the addition of water to the C=C bond", "delta_h_ev": 0.311, "delta_g_ev": -0.188}
{"reaction": "C#CC1(C=CCc2ccccc2)CC=CCC1 ⇌ C#CC(=C)C=CCc1ccccc1 + 1,3-butadiene (C=CC=C)", "type": "reverse of the Diels-Alder reaction with 1,3-butadiene", "delta_h_ev": 1.462, "delta_g_ev": 0.807}